Heats of reaction (calculated, isolated molecules, 298.15 K, ±0.02 to 0.05 eV)

reaction: reaction enthalpy (eV)
CC(C)CNCC#N + C ⇌ CC(C)C + CNCC#N: 0.188
CC(C)CNCC#N + O ⇌ CC(C)CNCC(N)=O: -0.868
CC(C)CNCC#N + ClCl ⇌ CC(C)(Cl)CNCC#N + Cl: -1.471
CC(C)CNCC#N + C ⇌ CC + CCCNCC#N: 0.188
CC(C)CNCC#N + ClCl ⇌ CC(C)C(Cl)NCC#N + Cl: -1.492
CN(C)C1CC(=O)N(CO)C1 + ClCl ⇌ CN(C)C1CN(CO)C(=O)C1Cl + Cl: -1.127
CN(C)C1CC(=O)N(CO)C1 ⇌ CN(C)C1CC(=O)N(C=O)C1 + [H][H]: 0.379
CN(C)C1CC(=O)N(CO)C1 + ClCl ⇌ CN(C)C1(Cl)CC(=O)N(CO)C1 + Cl: -1.531
CSc1ccc2ccc(-c3ccccc3)cc2n1 + O[N+](=O)[O-] ⇌ CSc1ccc2ccc(-c3ccccc3)c([N+](=O)[O-])c2n1 + O: -1.070
CSc1ccc2ccc(-c3ccccc3)cc2n1 + OO ⇌ CS(=O)c1ccc2ccc(-c3ccccc3)cc2n1 + O: -2.066
CSc1ccc2ccc(-c3ccccc3)cc2n1 + O[N+](=O)[O-] ⇌ CSc1ccc2ccc(-c3ccc([N+](=O)[O-])cc3)cc2n1 + O: -1.330
CSc1ccc2ccc(-c3ccccc3)cc2n1 + ClCl ⇌ ClCSc1ccc2ccc(-c3ccccc3)cc2n1 + Cl: -1.124
CSc1ccc2ccc(-c3ccccc3)cc2n1 + ClCl ⇌ CSc1ccc2ccc(-c3cccc(Cl)c3)cc2n1 + Cl: -1.277
CSc1ccc2ccc(-c3ccccc3)cc2n1 + ClCl ⇌ CSc1ccc2c(Cl)cc(-c3ccccc3)cc2n1 + Cl: -1.271
C=CC(N)OC=CCF + ClCl ⇌ C=CC(N)(Cl)OC=CCF + Cl: -1.336
C=CC(N)OC=CCF + C ⇌ C=CC + NCOC=CCF: 0.208
C=CC(N)OC=CCF + ClCl ⇌ C=CC(N)OC=CC(F)Cl + Cl: -1.306
C=CC(N)OC=CCF + [H][H] ⇌ C=CC(N)OCCCF: -1.149
C=CC(N)OC=CCF + Br ⇌ CC(Br)C(N)OC=CCF: -0.814
C=CC(N)OC=CCF + Cl ⇌ NC(CCCl)OC=CCF: -0.665
C=CC(N)OC=CCF + C ⇌ C=COC(N)C=C + CCF: 0.138
C=CC(N)OC=CCF + [H][H] ⇌ CCC(N)OC=CCF: -1.342
O=C1CCC1CCO + ClCl ⇌ O=C1CC(Cl)C1CCO + Cl: -1.277
O=C1CCC1CCO + C ⇌ CCC1CCC1=O + CO: 0.339
O=C1CCC1CCO + O ⇌ OCCC1CCC1(O)O: -0.359
O=C1CCC1CCO + C ⇌ CC1CCC1=O + CCO: 0.211
O=C1CCC1CCO ⇌ O=CCC1CCC1=O + [H][H]: 0.794
O=C1CCC1CCO + CO ⇌ COC1(O)CCC1CCO: -0.380
O=C1CCC1CCO + CN ⇌ CN=C1CCC1CCO + O: -0.121
O=C1CCC1CCO + NO ⇌ OCCC1CCC1=NO + O: -0.358
CC(C)c1cc(Cc2ccccc2)ccn1 + C ⇌ Cc1ccccc1 + Cc1ccnc(C(C)C)c1: 0.106
CC(C)c1cc(Cc2ccccc2)ccn1 + O[N+](=O)[O-] ⇌ CC(C)c1cc(Cc2ccccc2)c([N+](=O)[O-])cn1 + O: -1.193
CC(C)c1cc(Cc2ccccc2)ccn1 + O[N+](=O)[O-] ⇌ CC(C)c1cc(Cc2ccccc2)cc([N+](=O)[O-])n1 + O: -1.303
CC(C)c1cc(Cc2ccccc2)ccn1 + ClCl ⇌ CC(C)c1cc(Cc2ccc(Cl)cc2)ccn1 + Cl: -1.272
CC(C)c1cc(Cc2ccccc2)ccn1 + ClCl ⇌ CC(C)c1cc(Cc2cccc(Cl)c2)ccn1 + Cl: -1.277
CC(C)c1cc(Cc2ccccc2)ccn1 + ClCl ⇌ CC(CCl)c1cc(Cc2ccccc2)ccn1 + Cl: -1.279
CC(C)c1cc(Cc2ccccc2)ccn1 + ClCl ⇌ CC(C)c1cc(C(Cl)c2ccccc2)ccn1 + Cl: -1.197
C=Cc1ccc2cccc(CO)c2c1 + C ⇌ C=Cc1ccc2cccc(C)c2c1 + CO: 0.199
C=Cc1ccc2cccc(CO)c2c1 + Cl ⇌ CC(Cl)c1ccc2cccc(CO)c2c1: -0.616
C=Cc1ccc2cccc(CO)c2c1 + Br ⇌ OCc1cccc2ccc(CCBr)cc12: -0.639
C=Cc1ccc2cccc(CO)c2c1 + [H][H] ⇌ CCc1ccc2cccc(CO)c2c1: -1.206
C=Cc1ccc2cccc(CO)c2c1 + C=CC=C ⇌ OCc1cccc2ccc(C3CC=CCC3)cc12: -1.614
C=Cc1ccc2cccc(CO)c2c1 + O ⇌ CC(O)c1ccc2cccc(CO)c2c1: -0.419
C=Cc1ccc2cccc(CO)c2c1 + C ⇌ C=C + Cc1ccc2cccc(CO)c2c1: 0.312
C=Cc1ccc2cccc(CO)c2c1 + Br ⇌ CC(Br)c1ccc2cccc(CO)c2c1: -0.713
NN1CCC(CO)CC1=O ⇌ C=C1CCN(N)C(=O)C1 + O: 0.325
NN1CCC(CO)CC1=O + C ⇌ CC1CCN(N)C(=O)C1 + CO: 0.235
NN1CCC(CO)CC1=O + ClCl ⇌ NN1CCC(CO)C(Cl)C1=O + Cl: -1.175
NN1CCC(CO)CC1=O + ClCl ⇌ NN1C(=O)CC(CO)CC1Cl + Cl: -1.454
NN1CCC(CO)CC1=O ⇌ NN1CCC(C=O)CC1=O + [H][H]: 0.787
C#Cc1cc(N(C)C)nc([N+](=O)[O-])c1 + O[N+](=O)[O-] ⇌ C#Cc1cc(N(C)C)nc([N+](=O)[O-])c1[N+](=O)[O-] + O: -0.778
C#Cc1cc(N(C)C)nc([N+](=O)[O-])c1 + ClCl ⇌ C#Cc1cc(N(C)C)nc([N+](=O)[O-])c1Cl + Cl: -0.953
C#Cc1cc(N(C)C)nc([N+](=O)[O-])c1 + 3 [H][H] ⇌ C#Cc1cc(N)nc(N(C)C)c1 + 2 O: -5.045
C#Cc1cc(N(C)C)nc([N+](=O)[O-])c1 + ClCl ⇌ C#Cc1cc([N+](=O)[O-])nc(N(C)C)c1Cl + Cl: -0.986
C#Cc1cc(N(C)C)nc([N+](=O)[O-])c1 + C ⇌ C#C + Cc1cc(N(C)C)nc([N+](=O)[O-])c1: 0.250
C#Cc1cc(N(C)C)nc([N+](=O)[O-])c1 + [H][H] ⇌ C=Cc1cc(N(C)C)nc([N+](=O)[O-])c1: -1.841
C#Cc1cc(N(C)C)nc([N+](=O)[O-])c1 + O[N+](=O)[O-] ⇌ C#Cc1cc([N+](=O)[O-])nc(N(C)C)c1[N+](=O)[O-] + O: -0.833
C#Cc1cc(N(C)C)nc([N+](=O)[O-])c1 + ClCl ⇌ C#Cc1cc(N(C)CCl)nc([N+](=O)[O-])c1 + Cl: -1.370
CSc1cnccn1 + OO ⇌ CS(=O)c1cnccn1 + O: -2.044
CSc1cnccn1 + ClCl ⇌ CSc1cncc(Cl)n1 + Cl: -1.304
CSc1cnccn1 + ClCl ⇌ CSc1cnc(Cl)cn1 + Cl: -1.274
CSc1cnccn1 + ClCl ⇌ ClCSc1cnccn1 + Cl: -1.108
CSc1cnccn1 + O[N+](=O)[O-] ⇌ CSc1cnc([N+](=O)[O-])cn1 + O: -1.175
CSc1cnccn1 + O[N+](=O)[O-] ⇌ CSc1cncc([N+](=O)[O-])n1 + O: -1.174
Cc1cc(CN)oc1C(C)(C)C + ClCl ⇌ Cc1cc(CN)oc1C(C)(C)CCl + Cl: -1.256
Cc1cc(CN)oc1C(C)(C)C + C ⇌ CN + Cc1cc(C)c(C(C)(C)C)o1: 0.173
Cc1cc(CN)oc1C(C)(C)C + O[N+](=O)[O-] ⇌ Cc1c(C(C)(C)C)oc(CN)c1[N+](=O)[O-] + O: -1.286
Cc1cc(CN)oc1C(C)(C)C + C ⇌ CC(C)C + Cc1cc(CN)oc1C: 0.091
Cc1cc(CN)oc1C(C)(C)C + ClCl ⇌ Cc1c(C(C)(C)C)oc(CN)c1Cl + Cl: -1.215
Cc1cc(CN)oc1C(C)(C)C + ClCl ⇌ Cc1cc(C(N)Cl)oc1C(C)(C)C + Cl: -1.433